Enthalpies of homolysis (computed, gas phase, 298.15 K, some bonds left out, from a machine-learned potential, ±0.5 kcal/mol)

CC(=O)Nc1cccc(C(=O)OCN)c1

bond: radicals formed; enthalpy of homolysis (kcal/mol)
- C-H: CC(=O)Nc1[c]c(C(=O)OCN)ccc1 + hydrogen atom ([H]); 115.1
- C-H: CC(=O)Nc1cc[c]c(C(=O)OCN)c1 + hydrogen atom ([H]); 114.5
- C-H: CC(=O)Nc1[c]ccc(C(=O)OCN)c1 + hydrogen atom ([H]); 113.4
- C-H: CC(=O)Nc1c[c]cc(C(=O)OCN)c1 + hydrogen atom ([H]); 112.9
- C-N: CC([NH])=O + NCOC(=O)c1c[c]ccc1; 110.2
- C-C: CC(=O)Nc1c[c]ccc1 + NCO[C]=O; 108.1
- N-H: CC(=O)Nc1cccc(C(=O)OC[NH])c1 + hydrogen atom ([H]); 105.2
- C-O: CC(=O)Nc1cccc([C]=O)c1 + NC[O]; 101.4
- C-H: [CH2]C(=O)Nc1cccc(C(=O)OCN)c1 + hydrogen atom ([H]); 98.7
- C-H: CC(=O)Nc1cccc(C(=O)O[CH]N)c1 + hydrogen atom ([H]); 97.9
- N-H: CC(=O)[N]c1cccc(C(=O)OCN)c1 + hydrogen atom ([H]); 97.3
- C-N: [CH2]OC(=O)c1cccc(NC(C)=O)c1 + amino radical ([NH2]); 91.8
- C-O: CC(=O)Nc1cccc(C([O])=O)c1 + [CH2]N; 88.9
- C-C: methyl radical ([CH3]) + NCOC(=O)c1cccc(N[C]=O)c1; 88.2
- C-N: acetyl radical (C[C]=O) + [NH]c1cccc(C(=O)OCN)c1; 84.0

CC(C)(C)c1cccc(C(=O)OCC(N)=O)c1

- C-H: CC(C)(C)c1cc[c]c(C(=O)OCC(N)=O)c1 + hydrogen atom ([H]); 113.1
- N-H: CC(C)(C)c1cccc(C(=O)OCC([NH])=O)c1 + hydrogen atom ([H]); 113.1
- C-H: CC(C)(C)c1c[c]cc(C(=O)OCC(N)=O)c1 + hydrogen atom ([H]); 112.8
- C-H: CC(C)(C)c1[c]c(C(=O)OCC(N)=O)ccc1 + hydrogen atom ([H]); 112.2
- C-H: CC(C)(C)c1[c]ccc(C(=O)OCC(N)=O)c1 + hydrogen atom ([H]); 111.5
- C-C: CC(C)(C)c1c[c]ccc1 + NC(=O)CO[C]=O; 108.3
- C-H: [CH2]C(C)(C)c1cccc(C(=O)OCC(N)=O)c1 + hydrogen atom ([H]); 102.0
- C-N: CC(C)(C)c1cccc(C(=O)OC[C]=O)c1 + amino radical ([NH2]); 99.9
- C-C: tert-butyl radical (C[C](C)C) + NC(=O)COC(=O)c1c[c]ccc1; 99.3
- C-O: CC(C)(C)c1cccc([C]=O)c1 + NC(=O)C[O]; 98.1
- C-H: CC(C)(C)c1cccc(C(=O)O[CH]C(N)=O)c1 + hydrogen atom ([H]); 92.4
- C-C: [CH2]OC(=O)c1cccc(C(C)(C)C)c1 + N[C]=O; 85.3
- C-O: CC(C)(C)c1cccc(C([O])=O)c1 + [CH2]C(N)=O; 84.3
- C-C: methyl radical ([CH3]) + C[C](C)c1cccc(C(=O)OCC(N)=O)c1; 76.1

C#CCC(C)=NO

- C-H: [C]#CCC(C)=NO + hydrogen atom ([H]); 133.6
- C-C: [C]#C + [CH2]C(C)=NO; 110.9
- C-C: C#CC[C]=NO + methyl radical ([CH3]); 99.7
- C-H: C#CCC([CH2])=NO + hydrogen atom ([H]); 88.7
- O-H: C#CCC(C)=N[O] + hydrogen atom ([H]); 85.9
- C-C: C#C[CH2] + C[C]=NO; 84.5
- C-H: C#C[CH]C(C)=NO + hydrogen atom ([H]); 79.4
- N-O: C#CCC(C)=[N] + hydroxyl radical ([OH]); 62.4

N#CC1SC1C=NO

- C-C: [C]#N + ON=CC1[CH]S1; 117.1
- C-H: N#CC1SC1[C]=NO + hydrogen atom ([H]); 106.8
- C-C: N#CC1[CH]S1 + [CH]=NO; 98.8
- C-H: N#C[C]1SC1C=NO + hydrogen atom ([H]); 95.1
- C-H: N#CC1S[C]1C=NO + hydrogen atom ([H]); 92.1
- O-H: N#CC1SC1C=N[O] + hydrogen atom ([H]); 85.2
- N-O: [N]=CC1SC1C#N + hydroxyl radical ([OH]); 63.4

COC=CCOO

- C-H: COC=[C]COO + hydrogen atom ([H]); 111.1
- C-H: CO[C]=CCOO + hydrogen atom ([H]); 109.8
- C-O: methoxy radical (C[O]) + [CH]=CCOO; 102.1
- C-H: [CH2]OC=CCOO + hydrogen atom ([H]); 99.0
- O-H: COC=CCO[O] + hydrogen atom ([H]); 85.8
- C-O: methyl radical ([CH3]) + [O]C=CCOO; 61.9
- C-O: [CH2]C=COC + [O]O; 55.9
- O-O: COC=CC[O] + hydroxyl radical ([OH]); 45.4

CC(=O)C1CN(C2CC2)CCO1

- C-H: CC(=O)C1CN(C2[CH]C2)CCO1 + hydrogen atom ([H]); 109.6
- C-H: CC(=O)C1CN([C]2CC2)CCO1 + hydrogen atom ([H]); 100.2
- C-H: CC(=O)C1CN(C2CC2)C[CH]O1 + hydrogen atom ([H]); 97.6
- C-H: [CH2]C(=O)C1CN(C2CC2)CCO1 + hydrogen atom ([H]); 95.5
- C-H: CC(=O)C1[CH]N(C2CC2)CCO1 + hydrogen atom ([H]); 95.3
- C-H: CC(=O)C1CN(C2CC2)[CH]CO1 + hydrogen atom ([H]); 93.5
- C-N: CC(=O)C1C[N]CCO1 + [CH]1CC1; 92.2
- C-C: methyl radical ([CH3]) + O=[C]C1CN(C2CC2)CCO1; 85.4
- C-C: acetyl radical (C[C]=O) + [CH]1CN(C2CC2)CCO1; 81.2

CNc1cnnc(OCN)n1

- C-O: CNc1cnn[c]n1 + NC[O]; 108.9
- C-H: CNc1[c]nnc(OCN)n1 + hydrogen atom ([H]); 107.6
- C-N: C[NH] + NCOc1n[c]cnn1; 105.0
- N-H: CNc1cnnc(OC[NH])n1 + hydrogen atom ([H]); 104.5
- C-H: CNc1cnnc(O[CH]N)n1 + hydrogen atom ([H]); 99.0
- N-H: C[N]c1cnnc(OCN)n1 + hydrogen atom ([H]); 98.8
- C-H: [CH2]Nc1cnnc(OCN)n1 + hydrogen atom ([H]); 92.7
- C-N: [CH2]Oc1nncc(NC)n1 + amino radical ([NH2]); 92.6
- C-N: methyl radical ([CH3]) + [NH]c1cnnc(OCN)n1; 84.7
- C-O: CNc1cnnc([O])n1 + [CH2]N; 75.1

O=CCCCCCBr

- C-H: O=CC[CH]CCCBr + hydrogen atom ([H]); 99.6
- C-H: O=CCC[CH]CCBr + hydrogen atom ([H]); 99.2
- C-H: O=CCCCC[CH]Br + hydrogen atom ([H]); 98.8
- C-H: O=CCCC[CH]CBr + hydrogen atom ([H]); 96.0
- C-H: O=C[CH]CCCCBr + hydrogen atom ([H]); 90.6
- C-C: [CH2]CCCC=O + [CH2]Br; 90.0
- C-C: [CH2]CC=O + [CH2]CCBr; 89.2
- C-H: O=[C]CCCCCBr + hydrogen atom ([H]); 89.2
- C-C: [CH2]CCC=O + [CH2]CBr; 87.2
- C-C: formyl radical ([CH]=O) + [CH2]CCCCBr; 83.8
- C-C: [CH2]C=O + [CH2]CCCBr; 82.6
- C-Br: [CH2]CCCCC=O + bromine atom ([Br]); 71.5